# Bond lengths and angles (calculated, isolated molecules, atoms numbered as in the SMILES, hydrogens last)

## C#C/C(=C\Oc1ccccc1)C1CC1

bond: length (Å)
- C1#C2: 1.208
- C2-C3: 1.427
- C3=C4: 1.340
- C4-O5: 1.359
- O5-C6: 1.374
- C6:C7: 1.390
- C7:C8: 1.387
- C8:C9: 1.393
- C9:C10: 1.388
- C10:C11: 1.393
- C3-C12: 1.488
- C12-C13: 1.501
- C13-C14: 1.505
- C11:C6: 1.390
- C14-C12: 1.504

angle: value (degrees)
- C1-C2-C3: 177.2
- C2-C3-C4: 121.3
- C2-C3-C12: 117.4
- C4-C3-C12: 121.2
- C3-C4-O5: 121.7
- C4-O5-C6: 117.0
- O5-C6-C7: 116.5
- O5-C6-C11: 122.6
- C7-C6-C11: 120.9
- C6-C7-C8: 119.3
- C7-C8-C9: 120.5
- C8-C9-C10: 119.5
- C9-C10-C11: 120.6
- C10-C11-C6: 119.1

## C#C/C(=C\[S@@](C)=O)C1CC1

bond: length (Å)
- C1#C2: 1.208
- C2-C3: 1.432
- C3=C4: 1.341
- C4-S5: 1.780
- S5-C6: 1.801
- S5=O7: 1.481
- C3-C8: 1.487
- C8-C9: 1.508
- C9-C10: 1.503
- C10-C8: 1.498

angle: value (degrees)
- C1-C2-C3: 178.1
- C2-C3-C4: 120.6
- C2-C3-C8: 116.0
- C4-C3-C8: 123.5
- C3-C4-S5: 123.9
- C4-S5-C6: 95.9
- C4-S5-O7: 105.8
- C6-S5-O7: 106.8
- C3-C8-C9: 118.6
- C3-C8-C10: 121.3
- C9-C8-C10: 60.0
- C8-C9-C10: 59.7
- C9-C10-C8: 60.3

## C#C/C(=C/S)C1CC1

bond: length (Å)
- C1#C2: 1.209
- C2-C3: 1.428
- C3=C4: 1.348
- C4-S5: 1.740
- C3-C6: 1.491
- C6-C7: 1.513
- C7-C8: 1.501
- C8-C6: 1.497

angle: value (degrees)
- C1-C2-C3: 178.1
- C2-C3-C4: 118.9
- C2-C3-C6: 118.5
- C4-C3-C6: 122.5
- C3-C4-S5: 126.9
- C3-C6-C7: 119.6
- C3-C6-C8: 120.1
- C7-C6-C8: 59.8
- C6-C7-C8: 59.6
- C7-C8-C6: 60.6

## C#C/C(=C\S)C1CC1

bond: length (Å)
- C1#C2: 1.209
- C2-C3: 1.427
- C3=C4: 1.347
- C4-S5: 1.739
- C3-C6: 1.490
- C6-C7: 1.499
- C7-C8: 1.504
- C8-C6: 1.505

angle: value (degrees)
- C1-C2-C3: 179.7
- C2-C3-C4: 120.9
- C2-C3-C6: 116.7
- C4-C3-C6: 122.4
- C3-C4-S5: 127.6
- C3-C6-C7: 121.1
- C3-C6-C8: 119.3
- C7-C6-C8: 60.1
- C6-C7-C8: 60.1
- C7-C8-C6: 59.8

## C#C/C(=C/[SiH3])C1CC1

bond: length (Å)
- C1#C2: 1.208
- C2-C3: 1.434
- C3=C4: 1.349
- C4-Si5: 1.861
- C3-C6: 1.494
- C6-C7: 1.501
- C7-C8: 1.504
- C8-C6: 1.503

angle: value (degrees)
- C1-C2-C3: 177.9
- C2-C3-C4: 120.6
- C2-C3-C6: 115.4
- C4-C3-C6: 124.0
- C3-C4-Si5: 126.0
- C3-C6-C7: 119.2
- C3-C6-C8: 120.7
- C7-C6-C8: 60.1
- C6-C7-C8: 60.0
- C7-C8-C6: 59.9

## C#C/C(=C\[SiH3])C1CC1

bond: length (Å)
- C1#C2: 1.208
- C2-C3: 1.434
- C3=C4: 1.348
- C4-Si5: 1.861
- C3-C6: 1.488
- C6-C7: 1.496
- C7-C8: 1.503
- C8-C6: 1.509

angle: value (degrees)
- C1-C2-C3: 179.8
- C2-C3-C4: 119.8
- C2-C3-C6: 115.0
- C4-C3-C6: 125.2
- C3-C4-Si5: 123.4
- C3-C6-C7: 121.7
- C3-C6-C8: 118.9
- C7-C6-C8: 60.0
- C6-C7-C8: 60.4
- C7-C8-C6: 59.6